**Computed enthalpies of isomers of C8H11ClO2 (gas phase, 298.15 K, ±0.2 kcal/mol)**

isomer,enthalpy above the lowest of these (kcal/mol)
CC(=O)[C@@H]1CCC(=O)[C@@H](Cl)C1,0.0
CC(=O)[C@@H]1CCC(=O)[C@H](Cl)C1,0.8